# Conformers, calculated (gas phase, atoms numbered as in the SMILES, hydrogens last, ±0.1 kcal/mol)

## Cc1ccc(C[C@H](CC=O)B(O)O)cc1

conformer: shape | energy above the lowest (kcal/mol)
- 1: C4-C5-C6-C7 -66°; C5-C6-C7-C8 -59°; C6-C7-C8-C9 164°; C7-C8-C9-O10 8°; C6-C7-B11-O12 -173°; hydrogen bond O12-H···O10 1.89 Å | 0.00
- 2: C4-C5-C6-C7 -116°; C5-C6-C7-C8 -174°; C6-C7-C8-C9 -72°; C7-C8-C9-O10 -4°; C6-C7-B11-O12 160° | 1.01
- 3: C4-C5-C6-C7 63°; C5-C6-C7-C8 -170°; C6-C7-C8-C9 67°; C7-C8-C9-O10 -121°; C6-C7-B11-O12 -33° | 2.84
- 4: C4-C5-C6-C7 -108°; C5-C6-C7-C8 -158°; C6-C7-C8-C9 -74°; C7-C8-C9-O10 -12°; C6-C7-B11-O12 -11° | 5.85
- 5: C4-C5-C6-C7 76°; C5-C6-C7-C8 -176°; C6-C7-C8-C9 64°; C7-C8-C9-O10 -128°; C6-C7-B11-O12 -139° | 7.01

## CN(C)CN(C#Cc1ncn(C(F)(F)F)n1)NCO

- 1: C1-N2-C4-N5 75°; N2-C4-N5-C6 -84°; C10-N11-C12-F13 -122°; C4-N5-N17-C18 -95°; N5-N17-C18-O19 85°; hydrogen bond O19-H···N2 1.89 Å | 0.00
- 2: C1-N2-C4-N5 -64°; N2-C4-N5-C6 -111°; C10-N11-C12-F13 1°; C4-N5-N17-C18 -139°; N5-N17-C18-O19 -76° | 2.04
- 3: C1-N2-C4-N5 66°; N2-C4-N5-C6 126°; C10-N11-C12-F13 3°; C4-N5-N17-C18 138°; N5-N17-C18-O19 70° | 2.73
- 4: C1-N2-C4-N5 -65°; N2-C4-N5-C6 166°; C10-N11-C12-F13 117°; C4-N5-N17-C18 -41°; N5-N17-C18-O19 82°; hydrogen bond O19-H···N2 1.91 Å | 2.91
- 5: C1-N2-C4-N5 -64°; N2-C4-N5-C6 -121°; C10-N11-C12-F13 0°; C4-N5-N17-C18 -140°; N5-N17-C18-O19 178° | 4.01

## CC(=O)C[C@](N)(O)C[C@H]1CO1

- 1: C1-C2-C4-C5 -170°; C2-C4-C5-N6 64°; C4-C5-N6-H17 -64°; C4-C5-O7-H19 58°; C4-C5-C8-C9 61°; hydrogen bond O7-H···O3 2.07 Å | 0.00
- 2: C1-C2-C4-C5 154°; C2-C4-C5-N6 167°; C4-C5-N6-H17 177°; C4-C5-O7-H19 -37°; C4-C5-C8-C9 59°; hydrogen bond O7-H···O3 1.83 Å | 0.43
- 3: C1-C2-C4-C5 -159°; C2-C4-C5-N6 -66°; C4-C5-N6-H17 64°; C4-C5-O7-H19 163°; C4-C5-C8-C9 53° | 1.39
- 4: C1-C2-C4-C5 -169°; C2-C4-C5-N6 63°; C4-C5-N6-H17 178°; C4-C5-O7-H19 60°; C4-C5-C8-C9 178°; hydrogen bond O7-H···O3 2.08 Å | 1.54
- 5: C1-C2-C4-C5 151°; C2-C4-C5-N6 -178°; C4-C5-N6-H17 -177°; C4-C5-O7-H19 -53°; C4-C5-C8-C9 -53°; hydrogen bond O7-H···O3 1.99 Å | 1.81

## CC(C)(C)[C@]12NCS[C@H]1CCC[C@H](NC(=O)c1csnn1)O2

- 1: C1-C2-C5-N6 179°; C12-C13-N14-C15 170°; C13-N14-C15-O16 -9°; N14-C15-C17-C18 178° | 0.00
- 2: C1-C2-C5-N6 176°; C12-C13-N14-C15 87°; C13-N14-C15-O16 -3°; N14-C15-C17-C18 -180° | 1.25
- 3: C1-C2-C5-N6 -65°; C12-C13-N14-C15 -56°; C13-N14-C15-O16 12°; N14-C15-C17-C18 -177° | 2.34
- 4: C1-C2-C5-N6 71°; C12-C13-N14-C15 170°; C13-N14-C15-O16 -8°; N14-C15-C17-C18 178°; hydrogen bond N6-H···O16 2.26 Å | 3.12
- 5: C1-C2-C5-N6 63°; C12-C13-N14-C15 173°; C13-N14-C15-O16 163°; N14-C15-C17-C18 169° | 5.60